## Computed bonds broken and formed (gas phase, 298.15 K, bond dissociation enthalpies in kJ/mol, ±2 kJ/mol)

c1cc2n[nH]nc2cn1 + ClCl (chlorine) -> Clc1cc2n[nH]nc2cn1 + Cl (hydrogen chloride)
Broken: C-H in c1cc2n[nH]nc2cn1 457.3, Cl-Cl in ClCl (chlorine) 242.0
Formed: C-Cl in Clc1cc2n[nH]nc2cn1 390.8, H-Cl in Cl (hydrogen chloride) 431.1
ΔH = 699.3 - 821.9 = -122.6 kJ/mol